Reaction enthalpies from bond strengths (computed, gas phase, 298.15 K, bond dissociation enthalpies in kcal/mol, ±0.5 kcal/mol):

CC(=O)CCCCC1CC1 + water (O) → OCCCC1CC1 + acetone (CC(C)=O); broken C-C in CC(=O)CCCCC1CC1 83.8, O-H in water (O) 118.6; formed C-O in OCCCC1CC1 94.1, C-H in acetone (CC(C)=O) 96.4; ΔH 202.4 - 190.5 = 11.9 kcal/mol

CC(=O)CCCCOC(C)=O + water (O) → CC(=O)OCCCCC(=O)O + methane (C); broken C-C in CC(=O)CCCCOC(C)=O 85.0, O-H in water (O) 118.6; formed C-O in CC(=O)OCCCCC(=O)O 109.6, C-H in methane (C) 104.7; ΔH 203.6 - 214.3 = -10.7 kcal/mol

CC(=O)CCCCOS(=O)(=O)O + hydrogen fluoride (F) → O=S(=O)(O)OCF + CCCC(C)=O; broken C-C in CC(=O)CCCCOS(=O)(=O)O 99.6, F-H in hydrogen fluoride (F) 136.3; formed C-F in O=S(=O)(O)OCF 116.8, C-H in CCCC(C)=O 101.4; ΔH 235.9 - 218.2 = 17.7 kcal/mol

CC(=O)CCCCP(C)(C)=O + ammonia (N) → CP(C)(=O)CCCCN + acetaldehyde (CC=O); broken C-C in CC(=O)CCCCP(C)(C)=O 86.4, N-H in ammonia (N) 107.2; formed C-N in CP(C)(=O)CCCCN 86.8, C-H in acetaldehyde (CC=O) 89.1; ΔH 193.6 - 175.9 = 17.7 kcal/mol

CC(=O)NCCCCC(C)(C)C + hydrogen chloride (Cl) → CC(C)(C)Cl + CCCCNC(C)=O; broken C-C in CC(=O)NCCCCC(C)(C)C 86.5, Cl-H in hydrogen chloride (Cl) 103.0; formed C-Cl in CC(C)(C)Cl 85.4, C-H in CCCCNC(C)=O 101.4; ΔH 189.5 - 186.8 = 2.7 kcal/mol

CC(=O)NCCCCC(C)C + ammonia (N) → CC(C)CCN + CCNC(C)=O; broken C-C in CC(=O)NCCCCC(C)C 89.4, N-H in ammonia (N) 107.2; formed C-N in CC(C)CCN 85.1, C-H in CCNC(C)=O 102.1; ΔH 196.6 - 187.2 = 9.4 kcal/mol

CC(=O)NCCCCC=O + hydrogen fluoride (F) → CC(=O)NCCF + propanal (CCC=O); broken C-C in CC(=O)NCCCCC=O 90.3, F-H in hydrogen fluoride (F) 136.3; formed C-F in CC(=O)NCCF 114.2, C-H in propanal (CCC=O) 101.7; ΔH 226.6 - 215.9 = 10.7 kcal/mol